Computed tautomeric equilibria (isolated molecules, 298.15 K, ±0.3 to 0.7 kcal/mol)

{"tautomer_a": "O=C(CS)SCO", "tautomer_b": "OCSC(O)=CS", "delta_h_a_to_b_kcal_per_mol": 14.8, "delta_g_a_to_b_kcal_per_mol": 15.0}
{"tautomer_a": "O=C(CS)SCO", "tautomer_b": "OCSC(O)C=S", "delta_h_a_to_b_kcal_per_mol": 19.2, "delta_g_a_to_b_kcal_per_mol": 20.0}
{"tautomer_a": "O=C(CF)OC[N+](=O)[O-]", "tautomer_b": "O=C(CF)OC=[N+]([O-])O", "delta_h_a_to_b_kcal_per_mol": 17.1, "delta_g_a_to_b_kcal_per_mol": 16.8}
{"tautomer_a": "O=C(CF)OC[N+](=O)[O-]", "tautomer_b": "O=[N+]([O-])COC(O)=CF", "delta_h_a_to_b_kcal_per_mol": 26.2, "delta_g_a_to_b_kcal_per_mol": 26.3}
{"tautomer_a": "O=C(CF)OC[N+](=O)[O-]", "tautomer_b": "[O-][N+](O)=COC(O)=CF", "delta_h_a_to_b_kcal_per_mol": 40.2, "delta_g_a_to_b_kcal_per_mol": 40.5}
{"tautomer_a": "CCCC(=O)Nc1cccc(S(C)(=O)=O)c1", "tautomer_b": "CCCC(O)=Nc1cccc(S(C)(=O)=O)c1", "delta_h_a_to_b_kcal_per_mol": 10.3, "delta_g_a_to_b_kcal_per_mol": 10.3}
{"tautomer_a": "CCCC(=O)Nc1cccc(S(C)(=O)=O)c1", "tautomer_b": "CCC=C(O)Nc1cccc(S(C)(=O)=O)c1", "delta_h_a_to_b_kcal_per_mol": 24.0, "delta_g_a_to_b_kcal_per_mol": 23.8}